## Bonds broken and formed, calculated (gas phase, 298.15 K, bond dissociation enthalpies in kcal/mol, ±0.5 kcal/mol)

Cc1ccc(N)s1 + O → Nc1ccc(CO)s1 + [H][H]
Broken: C-H in Cc1ccc(N)s1 85.0, O-H in O 118.6
Formed: C-O in Nc1ccc(CO)s1 77.5, H-H in [H][H] 104.1
ΔH = 203.6 - 181.6 = 22.0 kcal/mol

Clc1cccs1 + C → Cc1ccc(Cl)s1 + [H][H]
Broken: C-H in Clc1cccs1 117.7, C-H in C 104.7
Formed: C-C in Cc1ccc(Cl)s1 108.5, H-H in [H][H] 104.1
ΔH = 222.4 - 212.6 = 9.8 kcal/mol

FC(F)(F)c1ccc(C2CC2)s1 + ClCl → FC(F)(F)c1cc(Cl)c(C2CC2)s1 + Cl
Broken: C-H in FC(F)(F)c1ccc(C2CC2)s1 115.9, Cl-Cl in ClCl 57.8
Formed: C-Cl in FC(F)(F)c1cc(Cl)c(C2CC2)s1 98.3, H-Cl in Cl 103.0
ΔH = 173.7 - 201.3 = -27.6 kcal/mol

FC(F)(F)c1cccs1 + N → NF + FC(F)c1cccs1
Broken: F-C in FC(F)(F)c1cccs1 117.5, N-H in N 107.2
Formed: F-N in NF 69.7, C-H in FC(F)c1cccs1 93.0
ΔH = 224.7 - 162.7 = 62.0 kcal/mol